Distorted molecules: calculated positions (Å), relaxed positions (Å), forces (eV/Å, ±0.009) and work on the way back, half of force times distance (eV); atoms in the order of the SMILES, hydrogens last

# CC[C@@](N)(C#N)CC=O

atom x y z x0 y0 z0 Fx Fy Fz work
C1 0.958 0.760 -2.344 0.812 0.678 -2.184 -3.071 1.974 11.869 1.093
C2 -0.027 -0.269 -1.320 -0.075 -0.227 -1.343 -1.000 2.222 -1.826 0.092
C3 0.139 0.141 0.207 0.005 0.036 0.168 0.027 -9.199 -1.669 0.514
N4 1.544 -0.306 0.666 1.366 -0.196 0.632 -3.286 2.589 1.328 0.412
C5 -0.484 1.328 0.247 -0.456 1.428 0.415 -3.247 16.039 4.493 1.134
N6 -0.798 2.639 0.561 -0.807 2.520 0.568 2.386 -11.154 -2.945 0.643
C7 -0.828 -0.963 0.958 -0.937 -0.928 0.887 -3.998 1.465 -2.915 0.347
C8 -1.052 -0.768 2.392 -0.975 -0.804 2.386 -1.890 -5.130 -5.086 0.035
O9 -0.315 -0.183 3.007 -0.252 -0.088 3.036 5.022 5.397 5.995 0.501
H10 1.903 0.511 -1.994 1.869 0.507 -1.983 1.875 0.336 0.221 -0.031
H11 0.760 0.500 -3.193 0.651 0.481 -3.241 -1.901 -2.624 -9.536 0.357
H12 0.468 1.745 -2.031 0.590 1.729 -2.001 1.564 -0.958 -0.822 0.091
H13 0.275 -1.298 -1.513 0.200 -1.272 -1.493 -0.248 0.014 0.279 0.012
H14 -1.212 -0.064 -1.575 -1.116 -0.109 -1.651 3.067 -0.737 0.328 0.151
H15 2.033 0.353 0.054 2.010 0.404 0.136 1.103 0.042 1.311 0.042
H16 1.358 0.001 1.709 1.428 0.037 1.616 1.899 -0.299 -2.326 0.169
H17 -0.671 -2.039 0.674 -0.626 -1.950 0.653 0.179 1.131 0.220 0.052
H18 -2.067 -0.742 0.664 -1.958 -0.812 0.515 3.205 -0.583 -0.119 0.204
H19 -1.760 -1.473 2.743 -1.728 -1.438 2.885 -1.684 -0.522 1.198 0.049

Sum of the work: 5.867 eV. Energy above the relaxed shape: 6.453 eV

# CSCC(=O)NC[C@@H]1CO1

atom x y z x0 y0 z0 Fx Fy Fz work
C1 1.570 -2.042 0.235 1.640 -2.104 0.286 1.073 -3.569 2.568 0.214
S2 2.184 -1.413 -1.243 2.223 -1.408 -1.270 1.337 0.830 -1.353 0.046
C3 0.664 -1.261 -2.148 0.648 -1.293 -2.135 -0.028 -1.958 -0.654 0.027
C4 -0.315 -0.401 -1.519 -0.379 -0.354 -1.520 -4.458 2.672 0.773 0.205
O5 -1.580 -0.590 -1.611 -1.573 -0.586 -1.613 3.663 0.152 0.321 0.013
N6 0.159 0.769 -0.949 0.118 0.747 -0.911 -1.311 0.117 0.831 0.041
C7 -0.780 1.643 -0.137 -0.758 1.620 -0.156 0.667 -0.232 -3.090 0.039
C8 -1.151 1.037 1.100 -1.125 1.008 1.165 -0.708 -1.919 3.603 0.136
C9 -1.212 1.747 2.388 -1.170 1.806 2.384 0.711 3.282 -0.648 0.113
O10 -0.073 0.967 2.120 -0.053 0.952 2.114 -0.360 -0.484 -0.535 0.002
H11 2.551 -2.307 0.879 2.519 -2.293 0.897 -2.192 0.657 -1.339 0.028
H12 0.971 -1.355 0.842 0.988 -1.408 0.812 -0.094 -0.258 -0.255 0.010
H13 1.066 -3.108 0.060 1.121 -3.044 0.107 0.700 2.369 0.503 0.107
H14 0.835 -0.895 -3.170 0.879 -0.941 -3.142 0.165 -0.269 0.314 0.014
H15 0.192 -2.268 -2.166 0.181 -2.272 -2.219 0.289 0.571 -0.419 0.008
H16 1.118 0.821 -0.645 1.106 0.751 -0.714 0.131 -0.312 -0.207 0.017
H17 -0.276 2.594 0.012 -0.242 2.564 0.009 0.007 0.009 0.010 0.000
H18 -1.672 1.775 -0.766 -1.657 1.799 -0.744 0.289 0.117 0.202 0.006
H19 -1.775 0.132 1.159 -1.716 0.100 1.112 0.565 0.288 -0.787 0.031
H20 -1.859 1.468 3.230 -1.796 1.491 3.208 0.279 -0.011 -0.550 0.015
H21 -0.964 2.887 2.266 -0.954 2.866 2.329 -0.722 -2.049 0.712 0.040

Sum of the work: 1.112 eV. Energy above the relaxed shape: 1.147 eV

# C/N=C(/Cc1ccc(C#N)cc1)OC

atom x y z x0 y0 z0 Fx Fy Fz work
C1 -2.682 2.180 -1.556 -2.678 2.270 -1.573 0.890 4.073 -0.803 0.192
N2 -1.896 1.007 -1.665 -1.930 1.034 -1.759 -0.835 2.767 -6.223 0.344
C3 -1.667 0.345 -0.705 -1.713 0.335 -0.725 0.748 -4.211 3.646 -0.033
C4 -0.931 -0.960 -0.752 -0.912 -0.933 -0.832 0.373 0.612 -3.375 0.147
C5 0.481 -0.826 -0.385 0.501 -0.782 -0.316 1.034 3.095 0.960 0.112
C6 1.073 -1.782 0.404 1.106 -1.810 0.407 0.788 -2.802 0.731 0.053
C7 2.404 -1.680 0.854 2.413 -1.693 0.855 -0.377 0.281 -0.140 -0.004
C8 3.150 -0.495 0.583 3.133 -0.529 0.581 2.248 -5.602 3.401 0.073
C9 4.571 -0.418 1.039 4.484 -0.399 1.045 -36.108 -3.447 -10.491 1.506
N10 5.512 -0.310 1.303 5.575 -0.295 1.420 34.370 3.748 9.774 1.683
C11 2.514 0.421 -0.062 2.539 0.508 -0.141 -0.778 7.665 -4.194 0.489
C12 1.198 0.430 -0.570 1.231 0.377 -0.585 0.502 -4.004 1.071 0.106
O13 -2.163 0.701 0.450 -2.146 0.751 0.496 -1.099 1.107 3.199 0.092
C14 -2.014 -0.112 1.591 -2.012 -0.114 1.618 0.532 0.032 1.043 0.015
H15 -2.810 2.809 -2.560 -2.796 2.754 -2.538 0.409 -1.836 1.856 0.074
H16 -2.157 2.928 -0.862 -2.160 2.951 -0.895 -0.562 -0.868 -0.801 0.004
H17 -3.656 2.104 -1.115 -3.664 2.077 -1.149 -0.562 -0.680 0.150 0.009
H18 -1.381 -1.774 -0.248 -1.404 -1.754 -0.311 -0.641 -0.586 0.488 -0.014
H19 -0.928 -1.161 -1.858 -0.888 -1.178 -1.892 -0.237 -0.245 0.920 -0.018
H20 0.516 -2.788 0.610 0.547 -2.711 0.623 1.001 2.054 -0.324 0.092
H21 2.824 -2.500 1.414 2.878 -2.491 1.416 0.137 0.009 0.050 0.004
H22 3.124 1.374 -0.337 3.103 1.405 -0.351 -1.124 -1.577 0.618 -0.017
H23 0.823 1.213 -1.172 0.768 1.175 -1.150 -0.329 0.687 -0.292 -0.007
H24 -2.573 -1.002 1.528 -2.620 -1.010 1.497 -0.978 -1.105 -0.458 0.035
H25 -2.382 0.363 2.518 -2.380 0.452 2.467 0.318 0.434 -0.848 0.041
H26 -0.993 -0.449 1.744 -0.973 -0.389 1.790 0.282 0.400 0.047 0.016

Sum of the work: 4.994 eV. Energy above the relaxed shape: 4.463 eV

# COCC(=O)NCS

atom x y z x0 y0 z0 Fx Fy Fz work
C1 -0.268 -1.976 -2.195 -0.249 -1.963 -2.196 2.066 0.694 -0.617 0.024
O2 -0.115 -1.213 -1.012 -0.110 -1.242 -0.990 0.414 -0.945 0.152 0.016
C3 -0.521 0.111 -1.179 -0.541 0.091 -1.131 -1.317 -1.042 1.590 0.062
C4 -0.400 0.833 0.128 -0.376 0.850 0.167 0.618 2.878 1.528 0.062
O5 -0.632 2.070 0.201 -0.643 2.038 0.232 0.195 -2.500 -0.276 0.035
N6 0.051 0.136 1.220 0.063 0.125 1.219 -0.489 0.397 -0.851 -0.005
C7 0.372 0.805 2.466 0.370 0.779 2.459 0.727 -2.364 0.230 0.029
S8 1.947 1.657 2.479 1.944 1.692 2.468 0.028 0.705 -0.394 0.014
H9 0.103 -3.005 -2.046 0.106 -2.972 -2.011 -0.239 0.655 0.172 0.013
H10 -1.284 -1.974 -2.492 -1.295 -1.998 -2.510 -1.106 -0.152 -0.411 0.012
H11 0.360 -1.481 -3.006 0.345 -1.509 -2.993 -0.764 -0.732 0.690 0.020
H12 0.037 0.614 -1.904 0.038 0.616 -1.896 0.912 0.895 -1.246 -0.004
H13 -1.581 0.131 -1.421 -1.597 0.138 -1.414 -0.230 0.206 -0.356 0.001
H14 0.427 -0.772 1.025 0.407 -0.801 1.027 0.052 -0.239 0.054 0.003
H15 0.465 0.013 3.261 0.448 0.037 3.247 -0.111 0.752 -0.811 0.016
H16 -0.424 1.427 2.738 -0.431 1.473 2.694 -0.989 1.078 0.245 0.023
H17 1.534 2.619 1.614 1.524 2.645 1.628 0.231 -0.286 0.299 -0.003

Sum of the work: 0.320 eV. Energy above the relaxed shape: 0.321 eV

# C=CO[C@@H](Br)/C=C/Cl

atom x y z x0 y0 z0 Fx Fy Fz work
C1 1.306 2.119 -0.350 1.327 2.153 -0.329 3.582 -0.103 3.284 0.070
C2 0.224 1.564 -0.766 0.203 1.639 -0.818 -1.852 5.378 -5.291 0.359
O3 -0.408 0.512 -0.470 -0.431 0.490 -0.427 -1.835 -4.188 1.496 0.099
C4 0.214 -0.327 0.441 0.192 -0.309 0.505 -6.149 -0.359 1.367 0.108
Br5 -0.055 0.421 2.304 0.014 0.443 2.341 0.251 -0.052 -0.253 0.003
C6 -0.498 -1.675 0.523 -0.412 -1.664 0.526 5.655 2.998 2.535 0.263
C7 -1.414 -2.025 -0.237 -1.415 -2.012 -0.273 -5.244 -1.320 -4.580 0.076
Cl8 -2.146 -3.595 -0.266 -2.101 -3.589 -0.236 0.151 -0.037 0.271 0.007
H9 1.879 1.722 0.540 1.877 1.726 0.493 -0.630 0.379 -1.170 0.029
H10 1.710 3.024 -0.743 1.692 3.067 -0.767 -0.231 0.312 -0.398 0.014
H11 -0.345 2.174 -1.620 -0.357 2.104 -1.614 1.106 -1.581 1.778 0.054
H12 1.190 -0.304 0.310 1.270 -0.336 0.355 4.576 -0.394 -0.487 0.178
H13 0.007 -2.309 1.189 0.009 -2.366 1.232 0.206 -0.938 0.905 0.046
H14 -1.883 -1.400 -1.007 -1.867 -1.343 -0.986 0.412 -0.097 0.545 0.006

Sum of the work: 1.315 eV. Energy above the relaxed shape: 1.261 eV